Calculated bond strengths of N#Cc1ccc(C[SiH2]F)cc1 (gas phase, 298.15 K, machine-learned potential, ±2 kJ/mol):

bond: radicals formed | bond dissociation enthalpy (kJ/mol)
- C-Si: [CH2]c1ccc(C#N)cc1 + F[SiH2] | 334
- C-H: N#Cc1ccc([CH][SiH2]F)cc1 + hydrogen atom, [H] | 372
- Si-H: N#Cc1ccc(C[SiH]F)cc1 + hydrogen atom, [H] | 397
- C-C: N#Cc1cc[c]cc1 + [CH2][SiH2]F | 428
- C-H: N#Cc1c[c]c(C[SiH2]F)cc1 + hydrogen atom, [H] | 475
- C-H: N#Cc1[c]cc(C[SiH2]F)cc1 + hydrogen atom, [H] | 479
- C-C: [C]#N + F[SiH2]Cc1cc[c]cc1 | 561
- F-Si: N#Cc1ccc(C[SiH2])cc1 + fluorine atom, [F] | 648